Conformers, calculated (isolated molecules, atoms numbered as in the SMILES, hydrogens last, ±0.4 kJ/mol)

CS(=O)(=O)[C@@H]1C(=O)N[C@@H]1c1ccccc1:

conformer,shape,relative energy (kJ/mol)
1,C1-S2-C5-C6 -71°; N8-C9-C10-C11 -15°,0.0
2,C1-S2-C5-C6 40°; N8-C9-C10-C11 -3°,5.7
3,C1-S2-C5-C6 162°; N8-C9-C10-C11 153°,9.5

CS(=O)(=O)[C@@H]1CNC1=O:

conformer,shape,relative energy (kJ/mol)
1,C1-S2-C5-C6 160°,0.0
2,C1-S2-C5-C6 69°,12.3
3,C1-S2-C5-C6 -73°,18.8

CS(=O)(=O)[C@@H]1NC(=O)[C@H]1c1ccccc1:

conformer,shape,relative energy (kJ/mol)
1,C1-S2-C5-N6 54°; C7-C9-C10-C11 153°,0.0
2,C1-S2-C5-N6 -180°; C7-C9-C10-C11 49°,3.6
3,C1-S2-C5-N6 -179°; C7-C9-C10-C11 -146°,3.6
4,C1-S2-C5-N6 -65°; C7-C9-C10-C11 -27°,3.8

C[S@@](=O)[C@H]1C(=O)N[C@@H]1C1CC1:

conformer,shape,relative energy (kJ/mol)
1,C1-S2-C4-C5 75°; N7-C8-C9-C10 97°,0.0
2,C1-S2-C4-C5 74°; N7-C8-C9-C10 -34°,2.4
3,C1-S2-C4-C5 72°; N7-C8-C9-C10 -75°,3.7

C[S@@](=O)[C@H]1C(=O)N[C@H]1C1CC1:

conformer,shape,relative energy (kJ/mol)
1,C1-S2-C4-C5 70°; N7-C8-C9-C10 -167°,0.0
2,C1-S2-C4-C5 74°; N7-C8-C9-C10 29°,1.1

C[S@@](=O)[C@@H]1C(=O)N[C@@H]1CCO:

conformer,shape,relative energy (kJ/mol)
1,C1-S2-C4-C5 -70°; N7-C8-C9-C10 72°; C8-C9-C10-O11 -61°; C9-C10-O11-H22 -68°,0.0
2,C1-S2-C4-C5 -70°; N7-C8-C9-C10 78°; C8-C9-C10-O11 -57°; C9-C10-O11-H22 -177°,0.3
3,C1-S2-C4-C5 -49°; N7-C8-C9-C10 175°; C8-C9-C10-O11 64°; C9-C10-O11-H22 52°; hydrogen bond O11-H···O3 2.07 Å,2.7
4,C1-S2-C4-C5 -67°; N7-C8-C9-C10 -177°; C8-C9-C10-O11 -58°; C9-C10-O11-H22 -179°,4.7
5,C1-S2-C4-C5 -68°; N7-C8-C9-C10 -178°; C8-C9-C10-O11 -60°; C9-C10-O11-H22 -72°,7.1